**Calculated bonds broken and formed (isolated molecules, 298.15 K, bond dissociation enthalpies in kJ/mol, ±2 kJ/mol)**

Clc1ncc[nH]1 + ClCl (chlorine) -> Cl (hydrogen chloride) + Clc1c[nH]c(Cl)n1: ΔH -112.7 kJ/mol
  broken: H-C in Clc1ncc[nH]1 494.2, Cl-Cl in ClCl (chlorine) 242.0
  formed: H-Cl in Cl (hydrogen chloride) 431.1, C-Cl in Clc1c[nH]c(Cl)n1 417.8

C=CC=CC=CCC#N + OO (hydrogen peroxide) -> C=CC=CC=CC(O)C#N + O (water): ΔH -245.0 kJ/mol
  broken: C-H in C=CC=CC=CCC#N 310.4, O-O in OO (hydrogen peroxide) 209.5
  formed: C-O in C=CC=CC=CC(O)C#N 268.5, H-O in O (water) 496.4